Calculated acidities (isolated molecules, 298.15 K, machine-learned potential, ±0.02 eV)

**CC(=O)C1C=CCCC1CC#N**

ion formed,atom,deprotonation enthalpy (eV)
CC(=O)[C-]1C=CCCC1CC#N,C,14.852
[CH2-]C(=O)C1C=CCCC1CC#N,C,15.401
CC(=O)C1C=CCCC1[CH-]C#N,C,15.896

**CC(=O)C1C=CCCC1c1ccco1**

ion formed,atom,deprotonation enthalpy (eV)
CC(=O)[C-]1C=CCCC1c1ccco1,C,15.138
[CH2-]C(=O)C1C=CCCC1c1ccco1,C,15.692

**CC(=O)C1CC=CCC1**

ion formed,atom,deprotonation enthalpy (eV)
[CH2-]C(=O)C1CC=CCC1,C,15.806
CC(=O)[C-]1CC=CCC1,C,15.927

**CC(=O)C1CCC=CC1CC(=O)O**

ion formed,atom,deprotonation enthalpy (eV)
CC(=O)C1CCC=CC1CC(=O)[O-],O,14.602
CC(=O)C1CCC=CC1[CH-]C(=O)O,C,15.481
[CH2-]C(=O)C1CCC=CC1CC(=O)O,C,15.617
CC(=O)[C-]1CCC=CC1CC(=O)O,C,15.648

**CC(=O)C1CCC=CC1F**

ion formed,atom,deprotonation enthalpy (eV)
CC(=O)[C-]1CCC=CC1F,C,15.478
[CH2-]C(=O)C1CCC=CC1F,C,15.708

**CC(=O)CC1C=CCCC1B(O)O**

ion formed,atom,deprotonation enthalpy (eV)
CC(=O)[CH-]C1C=CCCC1B(O)O,C,14.973
[CH2-]C(=O)CC1C=CCCC1B(O)O,C,15.058
CC(=O)CC1C=CCCC1B([O-])O,O,15.227

**CC(=O)CC1CC=CCC1**

ion formed,atom,deprotonation enthalpy (eV)
CC(=O)[CH-]C1CC=CCC1,C,15.790
[CH2-]C(=O)CC1CC=CCC1,C,15.876

**CC(=O)CC1CCC=CC1c1ccccc1**

ion formed,atom,deprotonation enthalpy (eV)
CC(=O)[CH-]C1CCC=CC1c1ccccc1,C,15.623
[CH2-]C(=O)CC1CCC=CC1c1ccccc1,C,15.756